Electron affinities of radicals, computed (gas phase, 298.15 K, ±0.5 kcal/mol)

radical: anion, electron affinity (kcal/mol)
C1CSC2NCCC2C[N]1: C1CSC2NCCC2C[N-]1, 24.3
[CH2]C(=O)NCC=C: C=CCNC([CH2-])=O, 37.1
O=C[C]1CCN(Cc2ccccc2)C1: O=C[C-]1CCN(Cc2ccccc2)C1, 39.4
[CH2]C(=O)Nc1ccccc1: [CH2-]C(=O)Nc1ccccc1, 44.3
[CH2]C(=O)Oc1ccc(O)cc1: [CH2-]C(=O)Oc1ccc(O)cc1, 49.2
CC(=O)Oc1ccc([O])cc1: CC(=O)Oc1ccc([O-])cc1, 56.7
CC(=O)[N]c1ccccc1: CC(=O)[N-]c1ccccc1, 61.2
C=CC[N]C(C)=O: C=CC[N-]C(C)=O, 63.1
CC(C)COC(=O)[N]CC(C)(C)C: CC(C)COC(=O)[N-]CC(C)(C)C, 63.1
CSc1nc(C([NH])=O)cc(N(C)C)n1: CSc1nc(C([NH-])=O)cc(N(C)C)n1, 72.4
[O]P(=O)(O)CCC(=O)O: O=C(O)CCP(=O)([O-])O, 112.7